**Reaction enthalpies from bond strengths (calculated, gas phase, 298.15 K, bond dissociation enthalpies in kcal/mol, ±0.5 kcal/mol)**

NC(=O)c1cc2ccccc2o1 + hydrogen peroxide, OO → hydroxylamine, NO + O=C(O)c1cc2ccccc2o1
Broken: N-C in NC(=O)c1cc2ccccc2o1 101.3, O-O in hydrogen peroxide, OO 50.1
Formed: N-O in hydroxylamine, NO 63.6, C-O in O=C(O)c1cc2ccccc2o1 108.7
ΔH = 151.4 - 172.3 = -20.9 kcal/mol

CC(=O)C(=O)C(=O)O + hydrogen sulfide, S → methanethiol, CS + O=CC(=O)C(=O)O
Broken: C-C in CC(=O)C(=O)C(=O)O 76.0, S-H in hydrogen sulfide, S 90.9
Formed: C-S in methanethiol, CS 74.4, C-H in O=CC(=O)C(=O)O 78.7
ΔH = 166.9 - 153.1 = 13.8 kcal/mol